Conformers (computed, gas phase, atoms numbered as in the SMILES, hydrogens last, ±0.1 kcal/mol):

CS[C@@H](C)S(=O)(=O)c1cc(B(O)O[Si](C)(C)C)c[nH]1

| conformer | shape | relative energy (kcal/mol) |
| --- | --- | --- |
| 1 | C1-S2-C3-C4 159°; S2-C3-S5-O6 -179°; C3-S5-C8-C9 75°; C9-C10-B11-O12 179°; C10-B11-O12-H28 -1° | 0.00 |
| 2 | C1-S2-C3-C4 148°; S2-C3-S5-O6 -61°; C3-S5-C8-C9 86°; C9-C10-B11-O12 174°; C10-B11-O12-H28 -3° | 0.85 |
| 3 | C1-S2-C3-C4 158°; S2-C3-S5-O6 62°; C3-S5-C8-C9 -75°; C9-C10-B11-O12 179°; C10-B11-O12-H28 180° | 1.15 |
| 4 | C1-S2-C3-C4 157°; S2-C3-S5-O6 62°; C3-S5-C8-C9 -77°; C9-C10-B11-O12 -4°; C10-B11-O12-H28 -2° | 1.19 |
| 5 | C1-S2-C3-C4 155°; S2-C3-S5-O6 -179°; C3-S5-C8-C9 -93°; C9-C10-B11-O12 -158°; C10-B11-O12-H28 7° | 2.19 |

C[C@@]1([C@@H](Oc2cn[nH]c2)B(O)O)C[C@@H](CNc2nnno2)CCN1

| conformer | shape | relative energy (kcal/mol) |
| --- | --- | --- |
| 1 | C1-C2-C3-O4 56°; C2-C3-O4-C5 -152°; C3-O4-C5-C6 -6°; C2-C3-B10-O11 41°; C3-B10-O11-H32 -7°; C1 on C2 axial; C3 on C2 equatorial; C15 on C14 axial; hydrogen bond O11-H···N24 1.88 Å | 0.00 |
| 2 | C1-C2-C3-O4 57°; C2-C3-O4-C5 -161°; C3-O4-C5-C6 5°; C2-C3-B10-O11 -118°; C3-B10-O11-H32 -176°; hydrogen bond O12-H···N24 2.03 Å | 0.02 |
| 3 | C1-C2-C3-O4 -63°; C2-C3-O4-C5 -157°; C3-O4-C5-C6 177°; C2-C3-B10-O11 -103°; C3-B10-O11-H32 -3° | 1.12 |
| 4 | C1-C2-C3-O4 74°; C2-C3-O4-C5 -164°; C3-O4-C5-C6 10°; C2-C3-B10-O11 80°; C3-B10-O11-H32 -10°; C1 on C2 equatorial; C3 on C2 axial; C15 on C14 equatorial | 2.50 |
| 5 | C1-C2-C3-O4 57°; C2-C3-O4-C5 -102°; C3-O4-C5-C6 -24°; C2-C3-B10-O11 -105°; C3-B10-O11-H32 -9°; hydrogen bond N24-H···O12 2.25 Å | 2.67 |